# Bond dissociation enthalpies (computed, isolated molecules, 298.15 K, some bonds left out, ±2 kJ/mol)

## O=Cc1ccnc(C2CC2)c1

bond: radicals formed; bond dissociation enthalpy (kJ/mol)
C-C: formyl radical ([CH]=O) + [c]1ccnc(C2CC2)c1; 404.7
C-C: O=Cc1c[c]ncc1 + [CH]1CC1; 466.7
C-H: O=[C]c1ccnc(C2CC2)c1 + hydrogen atom ([H]); 382.0
C-H: O=Cc1[c]cnc(C2CC2)c1 + hydrogen atom ([H]); 485.4
C-H: O=Cc1c[c]nc(C2CC2)c1 + hydrogen atom ([H]); 450.2
C-H: O=Cc1ccnc([C]2CC2)c1 + hydrogen atom ([H]); 422.8
C-H: O=Cc1ccnc(C2[CH]C2)c1 + hydrogen atom ([H]); 461.3
C-H: O=Cc1[c]c(C2CC2)ncc1 + hydrogen atom ([H]); 475.1

## CC(C)(C)c1c[nH]c(F)n1

C-C: methyl radical ([CH3]) + C[C](C)c1c[nH]c(F)n1; 321.3
C-C: tert-butyl radical (C[C](C)C) + Fc1n[c]c[nH]1; 451.7
C-F: CC(C)(C)c1c[nH][c]n1 + fluorine atom ([F]); 540.7
C-H: [CH2]C(C)(C)c1c[nH]c(F)n1 + hydrogen atom ([H]); 429.8
C-H: CC(C)(C)c1[c][nH]c(F)n1 + hydrogen atom ([H]); 504.4
N-H: CC(C)(C)C1=C[N]C(F)=N1 + hydrogen atom ([H]); 369.0

## CC(O)c1ccncc1

C-C: methyl radical ([CH3]) + O[CH]c1ccncc1; 314.9
C-O: C[CH]c1ccncc1 + hydroxyl radical ([OH]); 350.9
C-C: C[CH]O + [c]1ccncc1; 413.2
C-H: [CH2]C(O)c1ccncc1 + hydrogen atom ([H]); 431.5
C-H: C[C](O)c1ccncc1 + hydrogen atom ([H]); 346.4
O-H: CC([O])c1ccncc1 + hydrogen atom ([H]); 446.0
C-H: CC(O)c1[c]cncc1 + hydrogen atom ([H]); 477.0
C-H: CC(O)c1c[c]ncc1 + hydrogen atom ([H]); 449.2

## Fc1ccc(CCC2CC2)cc1

C-F: fluorine atom ([F]) + [c]1ccc(CCC2CC2)cc1; 529.7
C-C: Fc1cc[c]cc1 + [CH2]CC1CC1; 434.4
C-C: [CH2]c1ccc(F)cc1 + [CH2]C1CC1; 313.6
C-C: [CH2]Cc1ccc(F)cc1 + [CH]1CC1; 414.6
C-H: Fc1[c]cc(CCC2CC2)cc1 + hydrogen atom ([H]); 480.8
C-H: Fc1c[c]c(CCC2CC2)cc1 + hydrogen atom ([H]); 471.5
C-H: Fc1ccc([CH]CC2CC2)cc1 + hydrogen atom ([H]); 372.4
C-H: Fc1ccc(C[CH]C2CC2)cc1 + hydrogen atom ([H]); 408.1
C-H: Fc1ccc(CC[C]2CC2)cc1 + hydrogen atom ([H]); 444.6
C-H: Fc1ccc(CCC2[CH]C2)cc1 + hydrogen atom ([H]); 455.1

## NCC1CCC([N+](=O)[O-])C(c2ccccc2)C1

C-N: amino radical ([NH2]) + [CH2]C1CCC([N+](=O)[O-])C(c2ccccc2)C1; 359.5
C-C: [CH2]N + O=[N+]([O-])C1CC[CH]CC1c1ccccc1; 343.8
C-C: NCC1C[CH]C([N+](=O)[O-])CC1 + phenyl radical ([c]1ccccc1); 431.3
N-H: [NH]CC1CCC([N+](=O)[O-])C(c2ccccc2)C1 + hydrogen atom ([H]); 415.5
C-H: N[CH]C1CCC([N+](=O)[O-])C(c2ccccc2)C1 + hydrogen atom ([H]); 386.0
C-H: NC[C]1CCC([N+](=O)[O-])C(c2ccccc2)C1 + hydrogen atom ([H]); 409.6
C-H: NCC1[CH]CC([N+](=O)[O-])C(c2ccccc2)C1 + hydrogen atom ([H]); 415.6
C-H: NCC1C[CH]C([N+](=O)[O-])C(c2ccccc2)C1 + hydrogen atom ([H]); 422.0
C-H: NCC1CCC([N+](=O)[O-])C(c2[c]cccc2)C1 + hydrogen atom ([H]); 467.6
C-H: NCC1CCC([N+](=O)[O-])C(c2c[c]ccc2)C1 + hydrogen atom ([H]); 471.6
C-H: NCC1CCC([N+](=O)[O-])C(c2cc[c]cc2)C1 + hydrogen atom ([H]); 472.7
C-H: NCC1[CH]C(c2ccccc2)C([N+](=O)[O-])CC1 + hydrogen atom ([H]); 414.8
C-N: NCC1CC[CH]C(c2ccccc2)C1 + O=[N+][O-]; 265.9

## CC(=O)OCOC=C[Si](C)(C)C

C-C: methyl radical ([CH3]) + C[Si](C)(C)C=COCO[C]=O; 396.3
C-O: acetyl radical (C[C]=O) + C[Si](C)(C)C=COC[O]; 404.9
C-O: CC([O])=O + [CH2]OC=C[Si](C)(C)C; 374.4
C-O: [CH2]OC(C)=O + C[Si](C)(C)C=C[O]; 280.2
C-O: CC(=O)OC[O] + [CH]=C[Si](C)(C)C; 406.6
C-Si: [CH]=COCOC(C)=O + C[Si](C)C; 443.6
C-Si: CC(=O)OCOC=C[Si](C)C + methyl radical ([CH3]); 383.0
C-H: [CH2]C(=O)OCOC=C[Si](C)(C)C + hydrogen atom ([H]); 412.5
C-H: CC(=O)O[CH]OC=C[Si](C)(C)C + hydrogen atom ([H]); 414.5
C-H: CC(=O)OCO[C]=C[Si](C)(C)C + hydrogen atom ([H]); 446.0
C-H: CC(=O)OCOC=[C][Si](C)(C)C + hydrogen atom ([H]); 436.0
C-H: [CH2][Si](C)(C)C=COCOC(C)=O + hydrogen atom ([H]); 423.8

## O=C(O)c1nnn[nH]1

C-O: O=[C]c1nnn[nH]1 + hydroxyl radical ([OH]); 469.5
C-C: O=[C]O + [c]1nnn[nH]1; 465.4
O-H: [O]C(=O)c1nnn[nH]1 + hydrogen atom ([H]); 477.7
N-H: O=C(O)C1=NN=N[N]1 + hydrogen atom ([H]); 486.3

## COCC(=O)Nc1cccc(O)c1

C-O: methyl radical ([CH3]) + [O]CC(=O)Nc1cccc(O)c1; 351.2
C-O: methoxy radical (C[O]) + [CH2]C(=O)Nc1cccc(O)c1; 347.3
C-C: [CH2]OC + O=[C]Nc1cccc(O)c1; 358.9
C-N: COC[C]=O + [NH]c1cccc(O)c1; 363.7
C-N: COCC([NH])=O + Oc1c[c]ccc1; 480.8
C-O: COCC(=O)Nc1c[c]ccc1 + hydroxyl radical ([OH]); 469.7
C-H: [CH2]OCC(=O)Nc1cccc(O)c1 + hydrogen atom ([H]); 407.4
C-H: CO[CH]C(=O)Nc1cccc(O)c1 + hydrogen atom ([H]); 372.0
N-H: COCC(=O)[N]c1cccc(O)c1 + hydrogen atom ([H]); 425.6
C-H: COCC(=O)Nc1[c]ccc(O)c1 + hydrogen atom ([H]); 478.4
C-H: COCC(=O)Nc1c[c]cc(O)c1 + hydrogen atom ([H]); 472.3
C-H: COCC(=O)Nc1cc[c]c(O)c1 + hydrogen atom ([H]); 480.4
O-H: COCC(=O)Nc1cccc([O])c1 + hydrogen atom ([H]); 369.6
C-H: COCC(=O)Nc1[c]c(O)ccc1 + hydrogen atom ([H]); 476.2